**Bond lengths and angles (calculated, gas phase, atoms numbered as in the SMILES, hydrogens last)**

**CO[C@H]1N[C@H]1Oc1ccccc1**

bond: length (Å)
C1-O2: 1.419
O2-C3: 1.379
C3-N4: 1.452
N4-C5: 1.468
C5-O6: 1.386
O6-C7: 1.373
C7:C8: 1.393
C8:C9: 1.386
C9:C10: 1.393
C10:C11: 1.387
C11:C12: 1.394
C5-C3: 1.477
C12:C7: 1.391

angle: value (degrees)
C1-O2-C3: 111.4
O2-C3-N4: 116.2
O2-C3-C5: 118.6
N4-C3-C5: 60.1
C3-N4-C5: 60.8
N4-C5-O6: 119.6
N4-C5-C3: 59.1
O6-C5-C3: 115.9
C5-O6-C7: 115.7
O6-C7-C8: 115.8
O6-C7-C12: 123.5
C8-C7-C12: 120.7
C7-C8-C9: 119.6
C8-C9-C10: 120.5

**CO[C@H]1N[C@@H]1Oc1ccccc1**

bond: length (Å)
C1-O2: 1.419
O2-C3: 1.373
C3-N4: 1.472
N4-C5: 1.467
C5-O6: 1.387
O6-C7: 1.374
C7:C8: 1.392
C8:C9: 1.386
C9:C10: 1.393
C10:C11: 1.387
C11:C12: 1.394
C5-C3: 1.457
C12:C7: 1.391

angle: value (degrees)
C1-O2-C3: 111.5
O2-C3-N4: 116.0
O2-C3-C5: 118.4
N4-C3-C5: 60.1
C3-N4-C5: 59.4
N4-C5-O6: 119.2
N4-C5-C3: 60.5
O6-C5-C3: 116.5
C5-O6-C7: 115.6
O6-C7-C8: 115.9
O6-C7-C12: 123.4
C8-C7-C12: 120.7
C7-C8-C9: 119.6
C8-C9-C10: 120.5

**B(Cc1ccco1)C1CC1**

bond: length (Å)
B1-C2: 1.575
C2-C3: 1.482
C3:C4: 1.358
C4:C5: 1.435
C5:C6: 1.353
C6:O7: 1.363
B1-C8: 1.522
C8-C9: 1.538
C9-C10: 1.475
O7:C3: 1.365
C10-C8: 1.531

angle: value (degrees)
C2-B1-C8: 124.5
B1-C2-C3: 116.2
C2-C3-C4: 134.2
C2-C3-O7: 116.0
C4-C3-O7: 109.8
C3-C4-C5: 106.6
C4-C5-C6: 106.0
C5-C6-O7: 110.5
C6-O7-C3: 107.2
B1-C8-C9: 115.9
B1-C8-C10: 118.1
C9-C8-C10: 57.5
C8-C9-C10: 61.0
C9-C10-C8: 61.5

**FC(F)(F)[C@]12CC[C@H]1[C@H]1NCCNC[C@H]1CN2**

bond: length (Å)
F1-C2: 1.343
C2-F3: 1.342
C2-F4: 1.340
C2-C5: 1.516
C5-C6: 1.550
C6-C7: 1.548
C7-C8: 1.544
C8-C9: 1.528
C9-N10: 1.460
N10-C11: 1.453
C11-C12: 1.539
C12-N13: 1.455
N13-C14: 1.457
C14-C15: 1.531
C15-C16: 1.544
C16-N17: 1.468
C8-C5: 1.550
C15-C9: 1.536
N17-C5: 1.442

angle: value (degrees)
F1-C2-F3: 106.8
F1-C2-F4: 107.0
F1-C2-C5: 111.2
F3-C2-F4: 106.7
F3-C2-C5: 112.3
F4-C2-C5: 112.4
C2-C5-C6: 111.8
C2-C5-C8: 112.7
C2-C5-N17: 113.1
C6-C5-C8: 89.4
C6-C5-N17: 115.6
C8-C5-N17: 112.1
C5-C6-C7: 89.7
C6-C7-C8: 89.7